**Isomers of C5H11NO, calculated (gas phase, 298.15 K, from a machine-learned potential, ±0.17 kcal/mol)**

isomer	enthalpy above the lowest of these (kcal/mol)
C[C@H]1N[C@H]1CCO	2.6
C[C@H]1N[C@@H]1CCO	0.0